**Calculated length of the C:C bond by substituent (isolated molecules)**

substituent: molecule | length of the C:C bond (Å)
- fluoro: O=Cc1coc(F)n1 | 1.353
- methylsulfonyl: CS(=O)(=O)c1nc(C=O)co1 | 1.357
- H: O=Cc1cocn1 | 1.356
- methoxycarbonyl: COC(=O)c1nc(C=O)co1 | 1.360
- methylthio: CSc1nc(C=O)co1 | 1.353
- acetoxy: CC(=O)Oc1nc(C=O)co1 | 1.355
- chloro: O=Cc1coc(Cl)n1 | 1.355
- dimethylamino: CN(C)c1nc(C=O)co1 | 1.351